Calculated positions (Å), relaxed molecules. Atoms in the order of the SMILES, hydrogens last

**CC(C)(C)CC#CC(N)=O**

Bonds of each atom but hydrogen, with their lengths:
C1: C2 1.524, H11 1.091, H12 1.090, H13 1.091
C2: C1 1.524, C3 1.526, C4 1.525, C5 1.542
C3: C2 1.526, H14 1.091, H15 1.090, H16 1.090
C4: C2 1.525, H17 1.091, H18 1.090, H19 1.091
C5: C2 1.542, C6 1.459, H20 1.093, H21 1.092
C6: C5 1.459, C7 1.209
C7: C6 1.209, C8 1.456
C8: C7 1.456, N9 1.359, O10 1.214
N9: C8 1.359, H22 1.003, H23 1.000
O10: C8 1.214

atom x y z
C1 -2.276 0.323 -1.670
C2 -1.250 0.268 -0.544
C3 -1.843 -0.456 0.661
C4 -0.842 1.684 -0.151
C5 -0.022 -0.504 -1.067
C6 1.053 -0.629 -0.088
C7 1.914 -0.723 0.755
C8 2.922 -0.851 1.798
N9 4.189 -0.612 1.370
O10 2.646 -1.140 2.944
H11 -2.585 -0.680 -1.969
H12 -3.165 0.866 -1.348
H13 -1.871 0.831 -2.547
H14 -2.160 -1.465 0.392
H15 -1.117 -0.532 1.470
H16 -2.714 0.084 1.033
H17 -0.419 2.219 -1.002
H18 -0.101 1.670 0.648
H19 -1.711 2.242 0.202
H20 0.363 -0.003 -1.959
H21 -0.332 -1.506 -1.372
H22 4.941 -0.696 2.029
H23 4.376 -0.389 0.413

**CNC(=O)COc1ccccc1**

Bonds of each atom but hydrogen, with their lengths:
C1: N2 1.446, H13 1.090, H14 1.086, H15 1.087
N2: C1 1.446, C3 1.346, H16 1.003
C3: N2 1.346, O4 1.220, C5 1.521
O4: C3 1.220
C5: C3 1.521, O6 1.416, H17 1.088, H18 1.089
O6: C5 1.416, C7 1.370
C7: O6 1.370, C8 1.392, C12 1.395
C8: C7 1.392, C9 1.394, H19 1.079
C9: C8 1.394, C10 1.387, H20 1.081
C10: C9 1.387, C11 1.394, H21 1.080
C11: C10 1.394, C12 1.385, H22 1.082
C12: C7 1.395, C11 1.385, H23 1.080

atom x y z
C1 -1.415 -1.227 2.790
N2 -1.398 -0.967 1.368
C3 -1.048 -1.915 0.479
O4 -0.729 -3.055 0.775
C5 -1.104 -1.489 -0.980
O6 -1.147 -0.088 -1.179
C7 0.037 0.593 -1.075
C8 1.228 0.029 -0.626
C9 2.370 0.826 -0.555
C10 2.332 2.164 -0.919
C11 1.131 2.715 -1.363
C12 -0.013 1.938 -1.442
H13 -2.378 -1.622 3.115
H14 -1.206 -0.307 3.327
H15 -0.650 -1.964 3.019
H16 -1.652 -0.065 1.009
H17 -2.027 -1.878 -1.404
H18 -0.264 -1.946 -1.502
H19 1.282 -1.005 -0.322
H20 3.293 0.385 -0.206
H21 3.223 2.771 -0.861
H22 1.087 3.756 -1.653
H23 -0.950 2.345 -1.792